Computed geometry and vibrations of NS(=O)(=O)c1ccccc1COc1ccccc1, C13H13NO3S (gas phase, Å, at the energy minimum)

31
C13H13NO3S
C 0.3467 -0.9350 0.6634
C -1.0292 -0.4392 1.0581
C -0.9117 1.4350 -1.0177
H -0.2294 1.5935 -0.1953
H -0.9879 0.5777 1.4437
C -0.8813 2.3052 -2.1071
H -1.6999 2.8118 -4.0252
C -1.7373 2.1341 -3.1849
C -2.6907 0.2041 -2.0977
H -3.3174 0.9292 -4.0062
S 1.5094 0.6020 2.6557
C -2.6444 1.0763 -3.1732
C 2.8514 -1.9681 -0.0963
N 0.4575 -0.0594 3.7393
H 3.8144 -2.3590 -0.3903
H 1.7614 -3.0141 -1.6187
H -0.1721 3.1210 -2.1024
C 1.7008 -2.3324 -0.7824
H -3.3876 -0.6216 -2.0706
C 0.4644 -1.8233 -0.4019
O 2.8209 0.6308 3.2173
H -1.4303 -1.0811 1.8404
H -0.1431 0.6635 4.1131
H 0.9464 -0.5607 4.4685
H 3.6359 -0.7820 1.5250
O 0.8815 1.8035 2.1990
H -0.4288 -2.1031 -0.9416
C -1.8246 0.3843 -1.0196
C 1.5188 -0.5766 1.3428
C 2.7599 -1.0872 0.9731
O -1.9537 -0.5288 -0.0079

Harmonic vibrations (cm^-1): 28, 34, 57, 67, 114, 146, 173, 190, 206, 254, 292, 311, 330, 344, 391, 420, 434, 452, 496, 516, 526, 548, 557, 580, 618, 641, 676, 705, 708, 736, 766, 777, 798, 819, 840, 892, 902, 908, 981, 985, 998, 1014, 1014, 1041, 1047, 1064, 1077, 1099, 1100, 1111, 1154, 1170, 1180, 1199, 1201, 1216, 1256, 1292, 1308, 1320, 1347, 1363, 1395, 1411, 1481, 1491, 1505, 1517, 1534, 1593, 1621, 1638, 1644, 1651, 3075, 3125, 3183, 3190, 3190, 3201, 3204, 3207, 3212, 3212, 3222, 3519, 3630
Zero-point energy: 152.2 kcal/mol
Entropy at 298.15 K (vibrations below 60 cm^-1 counted as 60): 523.7 J/(mol K)
Rotational constants (GHz): 0.669, 0.258, 0.228